Geometry of CN[C@H]1c2cc(OC(F)(F)F)ccc2O[C@@H](Cl)[C@H]1S, C11H11ClF3NO2S, computed (isolated molecules, Å, at the energy minimum)

Rotational constants (GHz): 0.652, 0.159, 0.145

30
CN[C@H]1c2cc(OC(F)(F)F)ccc2O[C@@H](Cl)[C@H]1S
C -0.134 0.243 0.059
H 1.419 0.668 -2.054
C -1.161 1.696 -1.648
H -1.232 -0.429 -1.642
O -0.345 2.645 0.415
F 0.160 -4.121 3.582
S -1.547 2.032 -3.373
C -0.291 -2.971 3.118
C 0.575 0.067 2.777
C -0.488 0.337 -1.413
O 0.744 -2.322 2.551
H -0.005 -1.909 0.092
F -1.273 -3.221 2.249
C 0.450 -1.071 1.994
N 0.624 0.108 -2.327
H -0.933 3.781 -1.113
C -0.040 1.382 0.860
Cl 1.236 3.105 -1.626
C 0.321 1.300 2.202
H 1.452 -1.740 -1.595
F -0.831 -2.288 4.128
C -0.423 2.837 -0.961
H -0.394 1.519 -3.826
H 0.858 -0.020 3.815
H -2.128 1.663 -1.138
C 0.102 -0.996 0.660
H 0.389 2.212 2.777
C 1.013 -1.285 -2.489
H 1.741 -1.354 -3.294
H 0.138 -1.868 -2.779